Calculated conformers (isolated molecules, atoms numbered as in the SMILES, hydrogens last, ±0.4 kJ/mol)

N#Cc1ccc(/C=C\C=N/[C@@H]2CO2)cc1:

conformer	shape	relative energy (kJ/mol)
1	C5-C6-C7-C8 38°; C7-C8-C9-N10 -170°; C9-N10-C11-C12 100°	0.00
2	C5-C6-C7-C8 37°; C7-C8-C9-N10 51°; C9-N10-C11-C12 -134°	7.50

N#Cc1ccc(/C=C\C=N\[C@@H]2CO2)cc1:

conformer	shape	relative energy (kJ/mol)
1	C5-C6-C7-C8 40°; C7-C8-C9-N10 -176°; C9-N10-C11-C12 75°	0.00
2	C5-C6-C7-C8 -41°; C7-C8-C9-N10 175°; C9-N10-C11-C12 80°	0.13
3	C5-C6-C7-C8 142°; C7-C8-C9-N10 176°; C9-N10-C11-C12 81°	0.16
4	C5-C6-C7-C8 -42°; C7-C8-C9-N10 -31°; C9-N10-C11-C12 77°	18.12

N#Cc1ccc(/C=C\C=N/[SiH3])cc1:

conformer	shape	relative energy (kJ/mol)
1	C5-C6-C7-C8 141°; C7-C8-C9-N10 171°	0.00
2	C5-C6-C7-C8 -41°; C7-C8-C9-N10 -52°	7.70

N#Cc1ccc(/N=C/C=C\B(O)O)cc1:

conformer	shape	relative energy (kJ/mol)
1	C5-C6-N7-C8 141°; N7-C8-C9-C10 -178°; C9-C10-B11-O12 -176°; C10-B11-O12-H21 1°; C10-B11-O13-H22 -180°	0.00
2	C5-C6-N7-C8 139°; N7-C8-C9-C10 -178°; C9-C10-B11-O12 -1°; C10-B11-O12-H21 -180°; C10-B11-O13-H22 180°	10.09
3	C5-C6-N7-C8 -143°; N7-C8-C9-C10 -11°; C9-C10-B11-O12 103°; C10-B11-O12-H21 -11°; C10-B11-O13-H22 8°	17.88
4	C5-C6-N7-C8 47°; N7-C8-C9-C10 9°; C9-C10-B11-O12 86°; C10-B11-O12-H21 179°; C10-B11-O13-H22 -177°	24.29